Calculated conformers (gas phase, atoms numbered as in the SMILES, hydrogens last, from a machine-learned potential, ±0.4 kJ/mol):

**C=CCC[C@@H](N)c1ccco1**

conformer  shape                                                                                      relative energy (kJ/mol)
1          C1-C2-C3-C4 -116°; C2-C3-C4-C5 65°; C3-C4-C5-N6 62°; C4-C5-N6-H20 68°; C4-C5-C7-C8 118°    0.00
2          C1-C2-C3-C4 0°; C2-C3-C4-C5 -179°; C3-C4-C5-N6 176°; C4-C5-N6-H20 63°; C4-C5-C7-C8 123°    1.45
3          C1-C2-C3-C4 118°; C2-C3-C4-C5 177°; C3-C4-C5-N6 61°; C4-C5-N6-H20 -179°; C4-C5-C7-C8 119°  2.44
4          C1-C2-C3-C4 108°; C2-C3-C4-C5 56°; C3-C4-C5-N6 55°; C4-C5-N6-H20 180°; C4-C5-C7-C8 118°    2.82
5          C1-C2-C3-C4 120°; C2-C3-C4-C5 -63°; C3-C4-C5-N6 179°; C4-C5-N6-H20 -53°; C4-C5-C7-C8 119°  3.52

**Cc1cnnc(/N=N/c2cnc3ncncc3n2)c1**

conformer  shape                                 relative energy (kJ/mol)
1          N5-C6-N7-N8 -179°; N7-N8-C9-C10 -15°  0.00
2          N5-C6-N7-N8 178°; N7-N8-C9-C10 5°     0.06
3          N5-C6-N7-N8 177°; N7-N8-C9-C10 12°    0.42
4          N5-C6-N7-N8 40°; N7-N8-C9-C10 28°     10.07
5          N5-C6-N7-N8 39°; N7-N8-C9-C10 146°    12.54

**CC(=O)[C@@H]1O[C@@H]1C=O**

conformer  shape                                relative energy (kJ/mol)
1          C1-C2-C4-O5 -164°; O5-C6-C7-O8 162°  0.00
2          C1-C2-C4-O5 -11°; O5-C6-C7-O8 -7°    2.11
3          C1-C2-C4-O5 -68°; O5-C6-C7-O8 153°   5.41

**CC(=O)[C@@H]1O[C@H]1C=O**

conformer  shape                                 relative energy (kJ/mol)
1          C1-C2-C4-O5 13°; O5-C6-C7-O8 -154°    0.00
2          C1-C2-C4-O5 -157°; O5-C6-C7-O8 -158°  7.55

**CS(=O)(=O)c1cc(-c2ccc(Cl)cc2)on1**

conformer  shape                               relative energy (kJ/mol)
1          C1-S2-C5-C6 174°; C6-C7-C8-C9 5°    0.00
2          C1-S2-C5-C6 -161°; C6-C7-C8-C9 -6°  0.17

**N#Cc1ccc(C2CC2)nn1**

conformer  shape              relative energy (kJ/mol)
1          C5-C6-C7-C8 -146°  0.00
2          C5-C6-C7-C8 35°    5.78